Calculated positions (Å) and forces (kcal/mol/Å, ±0.2), distorted molecules. Atoms in the order of the SMILES, hydrogens last

CC(=O)CC(=C=O)CC(F)(F)F

Energy above the relaxed shape: 3.7 kcal/mol

{"atoms": ["C", "C", "O", "C", "C", "C", "O", "C", "C", "F", "F", "F", "H", "H", "H", "H", "H", "H", "H"],
 "positions": [[-2.116, 0.464, 1.991], [-1.539, 0.277, 0.613], [-1.918, 0.918, -0.341], [-0.434, -0.763, 0.502], [0.253, -0.776, -0.836], [0.222, -1.874, -1.559], [0.188, -2.846, -2.197], [0.948, 0.437, -1.393], [2.245, 0.751, -0.689], [2.823, 1.836, -1.217], [2.054, 1.003, 0.617], [3.124, -0.25, -0.772], [-1.371, 0.941, 2.628], [-3.001, 1.089, 1.939], [-2.358, -0.498, 2.442], [0.277, -0.588, 1.313], [-0.887, -1.735, 0.71], [1.212, 0.289, -2.551], [0.303, 1.31, -1.307]],
 "forces": [[0.3, 0.3, -0.2], [-0.6, 0.3, -0.7], [0.3, -0.4, 0.6], [-0.3, 0.6, 0.0], [0.5, 0.3, -1.6], [0.3, -1.3, -0.9], [-0.1, 0.8, 0.5], [11.1, -7.6, -52.9], [1.5, -0.1, -3.9], [-0.2, -0.2, 0.7], [-0.5, -0.2, -0.1], [0.1, 0.1, 0.5], [0.1, 0.1, 0.1], [0.0, 0.0, 0.0], [-0.2, -0.4, 0.1], [0.2, 0.1, 0.3], [-0.1, -0.2, 0.0], [-13.0, 8.0, 59.5], [0.4, -0.2, -2.1]]}

C=C[C@@H](C[C@@H](C=C)NC(C)=O)OC(F)(F)F

Energy above the relaxed shape: 229.1 kcal/mol

{"atoms": ["C", "C", "C", "C", "C", "C", "C", "N", "C", "C", "O", "O", "C", "F", "F", "F", "H", "H", "H", "H", "H", "H", "H", "H", "H", "H", "H", "H", "H", "H"],
 "positions": [[2.506, -0.283, -2.481], [1.483, -0.116, -2.376], [0.547, -0.211, -1.182], [0.136, 1.099, -0.789], [-0.707, 1.187, 0.377], [-2.274, 1.044, 0.309], [-3.137, 1.96, 0.289], [-0.333, 0.279, 1.495], [0.939, 0.377, 2.089], [1.202, -0.644, 3.081], [1.643, 1.457, 1.706], [-0.66, -0.885, -1.66], [-0.743, -2.312, -1.306], [-0.53, -2.623, 0.105], [-1.989, -2.709, -1.567], [0.311, -2.833, -1.827], [3.286, -0.148, -3.41], [3.198, -0.869, -1.521], [0.845, 0.433, -3.363], [0.996, -0.666, -0.381], [1.064, 1.721, -0.577], [-0.542, 1.859, -1.541], [-0.767, 2.211, 1.091], [-2.523, 0.024, -0.178], [-4.199, 1.601, 0.292], [-2.996, 2.858, 0.782], [-0.917, -0.571, 1.779], [1.514, -0.277, 4.094], [0.466, -1.411, 3.351], [2.097, -1.244, 2.8]],
 "forces": [[966.3, -195.0, -69.5], [-901.9, 194.7, 20.7], [-18.6, -12.5, -101.5], [-13.8, 148.9, -38.8], [-94.1, 50.6, 165.9], [121.2, -143.9, -85.3], [-120.8, 24.2, 32.4], [29.0, -49.8, 24.5], [-27.2, 134.1, -83.1], [58.8, -41.1, 61.2], [-48.5, -122.6, 52.7], [-24.3, -80.6, 47.9], [5.4, 98.6, 65.1], [-21.7, 25.7, -55.9], [47.8, -4.6, -10.7], [-4.4, -46.0, -32.7], [-53.0, -4.5, 53.8], [-43.1, 41.4, -58.6], [33.7, -35.7, 63.6], [23.0, -37.1, 42.6], [-22.9, -19.7, -5.7], [49.4, -59.8, 24.0], [28.9, -38.6, -63.3], [-0.4, 33.3, 27.4], [21.1, 16.5, -13.8], [11.4, 48.5, 6.1], [25.6, 42.1, -22.0], [-6.0, 9.0, -24.3], [-10.8, 12.9, -19.0], [-10.1, 10.7, -3.5]]}

NC[SiH2]Cc1ccc([N+](=O)[O-])cc1

Energy above the relaxed shape: 115.6 kcal/mol

{"atoms": ["N", "C", "Si", "C", "C", "C", "C", "C", "N", "O", "O", "C", "C", "H", "H", "H", "H", "H", "H", "H", "H", "H", "H", "H", "H"],
 "positions": [[0.726, 2.209, -2.124], [1.673, 1.896, -1.07], [0.779, 2.423, 0.477], [-0.797, 1.613, 0.662], [-0.821, 0.042, 0.468], [-0.777, -0.465, -0.67], [-0.71, -1.804, -0.723], [-0.614, -2.585, 0.291], [-0.452, -4.108, 0.237], [-0.32, -4.735, 1.306], [-0.498, -4.532, -0.751], [-0.705, -2.087, 1.635], [-0.633, -0.545, 1.702], [1.369, 1.995, -2.948], [0.77, 3.339, -2.116], [2.665, 2.304, -1.019], [1.645, 0.87, -0.874], [0.732, 3.837, 0.698], [1.624, 1.948, 1.599], [-1.47, 2.152, -0.122], [-1.262, 1.863, 1.553], [-0.892, 0.19, -1.665], [-0.798, -2.391, -1.85], [-0.445, -2.644, 2.46], [-0.769, -0.229, 2.727]],
 "forces": [[60.8, 77.8, -60.0], [-35.5, 23.5, 59.7], [54.5, -12.0, 28.3], [-59.7, -18.0, -84.0], [18.3, 202.6, 200.2], [-17.5, -9.0, -214.0], [-10.8, -65.0, -208.9], [1.6, -66.2, 182.9], [0.8, 147.2, 289.6], [0.9, 17.5, -4.0], [-9.6, -153.5, -325.4], [37.0, 124.6, -70.7], [-37.8, -171.6, 5.1], [-42.9, 11.3, 10.0], [-12.9, -72.4, -11.1], [13.6, 2.1, -16.2], [13.4, -43.3, -4.4], [-7.6, 24.3, -5.0], [3.2, -0.9, 2.8], [19.9, -25.8, 21.6], [-16.4, 9.5, 44.7], [8.7, -36.3, 57.0], [11.5, 40.5, 75.0], [-0.9, -31.0, 36.6], [7.2, 24.3, -9.8]]}

CN(C)[C@H]1C[C@@H]1[C@H]1CO1

Energy above the relaxed shape: 14.1 kcal/mol

{"atoms": ["C", "N", "C", "C", "C", "C", "C", "C", "O", "H", "H", "H", "H", "H", "H", "H", "H", "H", "H", "H", "H", "H"],
 "positions": [[0.319, -2.146, 1.49], [0.668, -0.807, 1.046], [1.938, -0.814, 0.341], [-0.388, -0.329, 0.099], [-1.549, 0.363, 0.878], [-0.519, 1.219, 0.185], [-0.878, 1.917, -1.078], [-0.209, 1.616, -2.343], [-1.526, 1.121, -2.073], [0.209, -2.849, 0.65], [1.096, -2.523, 2.153], [-0.621, -2.114, 2.036], [2.191, 0.201, 0.039], [2.721, -1.187, 1.0], [1.911, -1.449, -0.558], [-0.566, -0.791, -0.724], [-2.506, 0.251, 0.389], [-1.557, 0.372, 1.957], [0.153, 1.763, 0.836], [-1.316, 2.903, -0.964], [0.564, 0.858, -2.352], [-0.158, 2.367, -3.121]],
 "forces": [[1.7, -3.1, 0.2], [-23.3, 1.5, -32.8], [2.6, -1.8, 0.1], [36.9, 116.4, 197.6], [11.6, -10.9, -30.5], [-8.4, -29.9, -15.6], [-2.4, 4.5, 2.1], [-0.1, 0.5, 0.1], [-0.5, -0.4, -0.1], [0.6, -0.4, 1.2], [0.0, -0.4, 0.4], [-0.1, 0.2, -0.2], [-0.2, -0.3, 0.0], [0.6, -0.1, 0.1], [1.4, -0.1, 0.4], [-26.0, -68.7, -120.8], [-2.7, 5.0, 1.7], [4.0, -6.6, -1.1], [4.3, -6.2, -1.9], [-0.4, 0.9, -1.0], [0.4, -0.1, 0.1], [-0.1, -0.2, 0.2]]}

O=C(/C=C/[C@H](O)C(F)F)CF

Energy above the relaxed shape: 46.3 kcal/mol

{"atoms": ["O", "C", "C", "C", "C", "O", "C", "F", "F", "C", "F", "H", "H", "H", "H", "H", "H", "H"],
 "positions": [[2.462, -1.26, -0.107], [2.014, -0.069, -0.024], [0.655, 0.423, -0.076], [-0.291, -0.602, -0.199], [-1.704, -0.234, -0.559], [-1.741, 1.123, -0.316], [-2.415, -0.954, 0.62], [-2.379, -2.322, 0.135], [-3.739, -0.625, 0.509], [3.176, 0.982, 0.184], [2.757, 2.277, 0.442], [0.419, 1.424, 0.002], [0.099, -1.546, -0.477], [-2.061, -0.626, -1.48], [-2.735, 1.283, -0.491], [-2.212, -0.87, 1.572], [3.784, 0.972, -0.717], [3.722, 0.79, 1.013]],
 "forces": [[-46.9, 76.2, 1.6], [92.6, -34.8, 14.9], [-32.9, -112.4, 0.8], [43.7, 72.3, -59.2], [58.7, -23.4, 114.9], [-96.6, 27.7, -33.5], [-78.9, -56.8, -195.0], [4.2, 36.3, 37.5], [-7.2, 4.2, 8.5], [-53.8, 5.2, -51.8], [-14.9, 6.7, -12.3], [-5.9, 40.8, 3.5], [3.3, -24.9, 9.8], [-7.6, -2.9, -17.5], [52.7, 13.5, 14.5], [46.6, 6.6, 109.3], [1.4, 1.2, -0.4], [41.4, -35.5, 54.3]]}

CC/C(=N/CCC(=O)O)OC

Energy above the relaxed shape: 230.2 kcal/mol

{"atoms": ["C", "C", "C", "N", "C", "C", "C", "O", "O", "O", "C", "H", "H", "H", "H", "H", "H", "H", "H", "H", "H", "H", "H", "H"],
 "positions": [[1.004, -1.046, -2.054], [0.571, -1.771, -0.791], [-0.091, -0.794, 0.15], [0.093, 0.474, 0.063], [-0.224, 1.45, 0.936], [0.218, 2.73, 0.702], [-0.336, 3.381, -0.437], [-0.853, 4.477, -0.445], [-0.308, 2.604, -1.423], [-0.611, -1.412, 1.536], [-0.764, -2.703, 1.443], [1.267, -1.826, -2.856], [1.666, -0.429, -1.835], [0.009, -0.256, -2.475], [-0.47, -2.463, -1.059], [1.258, -2.515, -0.486], [-1.56, 1.24, 1.054], [0.109, 0.937, 2.181], [0.998, 2.915, 0.892], [-0.099, 3.588, 1.75], [0.011, 1.689, -1.148], [-0.964, -2.724, 2.464], [-1.59, -3.194, 0.851], [0.305, -3.363, 1.228]],
 "forces": [[-196.8, -98.6, -85.7], [-133.0, -13.0, -46.4], [38.9, 14.9, 82.6], [24.3, -90.7, -63.7], [-138.2, -145.3, 183.9], [-400.2, 66.2, 43.0], [-32.0, 72.3, 28.5], [10.1, -2.7, -6.3], [1.8, -70.3, -98.7], [40.3, 158.6, -133.8], [45.1, -134.6, -2.5], [-6.7, 36.2, 25.2], [146.2, 122.0, 34.0], [68.0, -62.8, 24.0], [66.2, 32.8, 6.9], [17.5, -4.4, 24.9], [82.5, 33.5, -2.2], [-18.6, 44.0, -77.8], [454.9, 82.0, 76.9], [1.1, -62.4, -63.3], [-5.0, 20.2, -15.4], [-17.1, -60.2, 48.8], [16.3, 23.0, 4.9], [-65.6, 39.3, 12.3]]}